# Calculated bond strengths of NCN(O)c1nccc(Br)n1 (gas phase, 298.15 K, from a machine-learned potential, ±0.5 kcal/mol)

| bond | radicals formed | bond dissociation enthalpy (kcal/mol) |
| --- | --- | --- |
| C-H | NCN(O)c1nc[c]c(Br)n1 + [H] (hydrogen atom) | 117.4 |
| C-H | NCN(O)c1n[c]cc(Br)n1 + [H] (hydrogen atom) | 107.5 |
| N-H | [NH]CN(O)c1nccc(Br)n1 + [H] (hydrogen atom) | 103.7 |
| C-H | N[CH]N(O)c1nccc(Br)n1 + [H] (hydrogen atom) | 92.5 |
| C-N | NC[N]O + Brc1ccn[c]n1 | 89.6 |
| C-N | [NH2] (amino radical) + [CH2]N(O)c1nccc(Br)n1 | 81.7 |
| O-H | NCN([O])c1nccc(Br)n1 + [H] (hydrogen atom) | 78.2 |
| C-Br | NCN(O)c1n[c]ccn1 + [Br] (bromine atom) | 77.1 |
| C-N | [CH2]N + O[N]c1nccc(Br)n1 | 65.8 |
| N-O | NC[N]c1nccc(Br)n1 + [OH] (hydroxyl radical) | 63.9 |